Isomers (calculated, gas phase, 298.15 K)

C7H10N2 (±0.8 kJ/mol):

| isomer | ΔH relative to the lowest isomer listed (kJ/mol) |
| --- | --- |
| C#C[C@@]12CC[C@H]1NCN2 | 124.3 |
| C#C[C@@]12CC[C@@H]1NCN2 | 0.0 |

C7H10FN (±1.7 kJ/mol):

| isomer | ΔH relative to the lowest isomer listed (kJ/mol) |
| --- | --- |
| C#CCCN(C)/C=C/F | 75.4 |
| F/N=C/C=C/C1CCC1 | 104.5 |
| C#CC/C=C/N(C)CF | 36.0 |
| C=CC(C=C)N/C=C\F | 0.0 |

C6H11NO4 (±2 kJ/mol):

| isomer | ΔH relative to the lowest isomer listed (kJ/mol) |
| --- | --- |
| C[C@@H](CN)OC(=O)CC(=O)O | 0.0 |
| CC(C)COC(=O)C[N+](=O)[O-] | 318.2 |
| COCCC(=O)OC(=O)CN | 111.0 |
| NCCC(=O)OC(=O)CCO | 58.9 |
| CCC(=O)O[C@@H](C)C[N+](=O)[O-] | 289.8 |

C10H16OS (±0.9 kJ/mol):

| isomer | ΔH relative to the lowest isomer listed (kJ/mol) |
| --- | --- |
| C1C[C@@H]2[C@H]3CCOC[C@@H]3S[C@H]2C1 | 35.1 |
| C1C[C@@H]2[C@@H]3CCOC[C@@H]3S[C@H]2C1 | 44.3 |
| C1C[C@@H]2[C@@H]3CCOC[C@H]3S[C@@H]2C1 | 3.2 |
| C1C[C@@H]2[C@H]3CCOC[C@@H]3S[C@@H]2C1 | 0.0 |

C12H15Br (±1 kJ/mol):

| isomer | ΔH relative to the lowest isomer listed (kJ/mol) |
| --- | --- |
| Br[C@@H]1CCCC[C@@H]1c1ccccc1 | 3.2 |
| Br[C@@H]1CCCC[C@H]1c1ccccc1 | 0.0 |

C10H11NOS (±1 kJ/mol):

| isomer | ΔH relative to the lowest isomer listed (kJ/mol) |
| --- | --- |
| CC(=O)C/C=C/C=N\c1cccs1 | 15.8 |
| CC(=O)C/C=C/C=N/c1cccs1 | 0.0 |
| CC(=O)C/C=C\C=N\c1cccs1 | 9.3 |

C7H9ClF3N (±0.9 kJ/mol):

| isomer | ΔH relative to the lowest isomer listed (kJ/mol) |
| --- | --- |
| C=C[C@@H](N/C=C\CCl)C(F)(F)F | 0.0 |
| C=C[C@@H](N/C=C/CCl)C(F)(F)F | 3.5 |

C3H4N2O3 (±0.8 kJ/mol):

| isomer | ΔH relative to the lowest isomer listed (kJ/mol) |
| --- | --- |
| CC(=O)/N=C\[N+](=O)[O-] | 0.0 |
| CC(=O)/N=C/[N+](=O)[O-] | 6.4 |